Electron affinities of radicals, calculated (isolated molecules, 298.15 K, from a machine-learned potential, ±0.5 kcal/mol)

radical	anion	electron affinity (kcal/mol)
O=[N+]([O-])C1CCCCC1[S]	O=[N+]([O-])C1CCCCC1[S-]	60.5